Computed bond lengths and angles (isolated molecules, atoms numbered as in the SMILES, hydrogens last):

N=C(CF)CC1CC1:

bond: length (Å)
N1=C2: 1.270
C2-C3: 1.507
C3-F4: 1.380
C2-C5: 1.504
C5-C6: 1.511
C6-C7: 1.504
C7-C8: 1.505
C8-C6: 1.499
N1-H9: 1.020
C3-H10: 1.091
C3-H11: 1.090
C5-H12: 1.089
C5-H13: 1.094
C6-H14: 1.082
C7-H15: 1.081
C7-H16: 1.079
C8-H17: 1.080
C8-H18: 1.079

angle: value (degrees)
N1-C2-C3: 123.8
N1-C2-C5: 120.3
C3-C2-C5: 115.8
C2-C3-F4: 110.9
C2-C5-C6: 112.3
C5-C6-C7: 120.1
C5-C6-C8: 119.1
C7-C6-C8: 60.1
C6-C7-C8: 59.8
C7-C8-C6: 60.1

N=C(CF)CC1CCC1:

bond: length (Å)
N1=C2: 1.271
C2-C3: 1.507
C3-F4: 1.379
C2-C5: 1.501
C5-C6: 1.522
C6-C7: 1.545
C7-C8: 1.544
C8-C9: 1.545
C9-C6: 1.545
N1-H10: 1.020
C3-H11: 1.091
C3-H12: 1.091
C5-H13: 1.090
C5-H14: 1.094
C6-H15: 1.093
C7-H16: 1.088
C7-H17: 1.091
C8-H18: 1.087
C8-H19: 1.089
C9-H20: 1.090
C9-H21: 1.087

angle: value (degrees)
N1-C2-C3: 123.9
N1-C2-C5: 120.6
C3-C2-C5: 115.5
C2-C3-F4: 111.1
C2-C5-C6: 111.9
C5-C6-C7: 118.3
C5-C6-C9: 118.5
C7-C6-C9: 88.1
C6-C7-C8: 88.2
C7-C8-C9: 88.2
C8-C9-C6: 88.1

N=C(CF)COC(F)(F)F:

bond: length (Å)
N1=C2: 1.267
C2-C3: 1.506
C3-F4: 1.378
C2-C5: 1.501
C5-O6: 1.438
O6-C7: 1.341
C7-F8: 1.338
C7-F9: 1.319
C7-F10: 1.335
N1-H11: 1.020
C3-H12: 1.091
C3-H13: 1.088
C5-H14: 1.086
C5-H15: 1.091

angle: value (degrees)
N1-C2-C3: 125.2
N1-C2-C5: 118.4
C3-C2-C5: 116.4
C2-C3-F4: 109.7
C2-C5-O6: 107.6
C5-O6-C7: 114.8
O6-C7-F8: 112.3
O6-C7-F9: 108.3
O6-C7-F10: 112.4
F8-C7-F9: 108.4
F8-C7-F10: 106.7
F9-C7-F10: 108.6